Conformers (computed, isolated molecules, atoms numbered as in the SMILES, hydrogens last, ±0.1 kcal/mol):

O=S(=O)(O)OC[C@H](O)CCl:

| conformer | shape | energy above the lowest (kcal/mol) |
| --- | --- | --- |
| 1 | O1-S2-O4-H11 -51°; O1-S2-O5-C6 24°; S2-O5-C6-C7 83°; O5-C6-C7-O8 -66°; C6-C7-O8-H15 -66°; hydrogen bond O4-H···O8 1.77 Å | 0.00 |
| 2 | O1-S2-O4-H11 48°; O1-S2-O5-C6 -22°; S2-O5-C6-C7 -79°; O5-C6-C7-O8 64°; C6-C7-O8-H15 51°; hydrogen bond O4-H···O8 1.81 Å | 0.69 |
| 3 | O1-S2-O4-H11 -58°; O1-S2-O5-C6 28°; S2-O5-C6-C7 94°; O5-C6-C7-O8 -70°; C6-C7-O8-H15 -174°; hydrogen bond O4-H···O8 1.76 Å | 0.86 |
| 4 | O1-S2-O4-H11 -85°; O1-S2-O5-C6 170°; S2-O5-C6-C7 -115°; O5-C6-C7-O8 63°; C6-C7-O8-H15 -166°; hydrogen bond O4-H···O8 1.78 Å | 2.09 |

C#CC[C@H](O)C=O:

| conformer | shape | energy above the lowest (kcal/mol) |
| --- | --- | --- |
| 1 | C2-C3-C4-O5 -174°; C3-C4-O5-H12 -125°; C3-C4-C6-O7 123°; hydrogen bond O5-H···O7 2.03 Å | 0.00 |
| 2 | C2-C3-C4-O5 67°; C3-C4-O5-H12 -121°; C3-C4-C6-O7 126°; hydrogen bond O5-H···O7 2.05 Å | 0.94 |
| 3 | C2-C3-C4-O5 -59°; C3-C4-O5-H12 54°; C3-C4-C6-O7 -37° | 1.89 |
| 4 | C2-C3-C4-O5 -66°; C3-C4-O5-H12 -122°; C3-C4-C6-O7 122°; hydrogen bond O5-H···O7 2.05 Å | 1.96 |
| 5 | C2-C3-C4-O5 53°; C3-C4-O5-H12 -46°; C3-C4-C6-O7 -39° | 2.13 |